**Computed electron affinities of radicals (isolated molecules, 298.15 K, from a machine-learned potential, ±0.5 kcal/mol)**

radical: anion, electron affinity (kcal/mol)
- [CH2]C(=O)OOCS(C)(=O)=O: [CH2-]C(=O)OOCS(C)(=O)=O, 59.7
- [CH2]S(=O)(=O)COOC(C)=O: [CH2-]S(=O)(=O)COOC(C)=O, 60.2
- [CH2]C(=O)C(C)N=[N+]=[N-]: [CH2-]C(=O)C(C)N=[N+]=[N-], 52.7
- C[C](N=[N+]=[N-])C(C)=O: CC(=O)[C-](C)N=[N+]=[N-], 39.4
- [C]#CCN(C=O)CSC: [C-]#CCN(C=O)CSC, 81.2
- COCC=CC(=O)[CH]C#N: COCC=CC(=O)[CH-]C#N, 68.8
- [CH2]C(=O)Nc1cnccc1C1CC1: [CH2-]C(=O)Nc1cnccc1C1CC1, 47.2
- CC(=O)[N]c1cnccc1C1CC1: CC(=O)[N-]c1cnccc1C1CC1, 65.8
- COC(=O)[CH]C(=O)C=CCCl: COC(=O)[CH-]C(=O)C=CCCl, 71.4
- [CH2]S(=O)(=O)c1cnc([N+](=O)[O-])nc1: [CH2-]S(=O)(=O)c1cnc([N+](=O)[O-])nc1, 75.5
- COC(=O)[C](NC(=O)c1ccccc1)C(N)=O: COC(=O)[C-](NC(=O)c1ccccc1)C(N)=O, 57.2
- COC(=O)C([N]C(=O)c1ccccc1)C(N)=O: COC(=O)C([N-]C(=O)c1ccccc1)C(N)=O, 85.1
- COC(=O)C(NC(=O)c1ccccc1)C([NH])=O: COC(=O)C(NC(=O)c1ccccc1)C([NH-])=O, 84.6
- [CH2]C(=O)OCCC(C)OOC: [CH2-]C(=O)OCCC(C)OOC, 46.5
- [CH2]C(=O)NCCCCOC(C)=O: [CH2-]C(=O)NCCCCOC(C)=O, 35.6
- CC(=O)[N]CCCCOC(C)=O: CC(=O)[N-]CCCCOC(C)=O, 65.7
- [CH2]C(=O)OCCCCNC(C)=O: [CH2-]C(=O)OCCCCNC(C)=O, 54.5